## Calculated conformers (isolated molecules, atoms numbered as in the SMILES, hydrogens last, machine-learned potential, ±0.4 kJ/mol)

### O=C(O)CC[C@H](Cl)CCO

conformer,shape,energy above the lowest (kJ/mol)
1,O1-C2-O3-H11 0°; O1-C2-C4-C5 -10°; C2-C4-C5-C6 -68°; C4-C5-C6-Cl7 -62°; C5-C6-C8-C9 -176°,0.0
2,O1-C2-O3-H11 0°; O1-C2-C4-C5 -2°; C2-C4-C5-C6 -176°; C4-C5-C6-Cl7 -62°; C5-C6-C8-C9 -174°,0.9
3,O1-C2-O3-H11 0°; O1-C2-C4-C5 -2°; C2-C4-C5-C6 -69°; C4-C5-C6-Cl7 -66°; C5-C6-C8-C9 61°,4.7
4,O1-C2-O3-H11 1°; O1-C2-C4-C5 -101°; C2-C4-C5-C6 47°; C4-C5-C6-Cl7 -178°; C5-C6-C8-C9 -162°,5.1
5,O1-C2-O3-H11 0°; O1-C2-C4-C5 -5°; C2-C4-C5-C6 -69°; C4-C5-C6-Cl7 -65°; C5-C6-C8-C9 58°,7.1

### O/N=C\[C@H]1CNC[C@H](C(F)(F)F)C1

conformer,shape,energy above the lowest (kJ/mol)
1,H14-O1-N2-C3 -179°; N2-C3-C4-C5 162°; C7-C8-C9-F10 59°; C3 on C4 axial; C9 on C8 equatorial,0.0
2,H14-O1-N2-C3 179°; N2-C3-C4-C5 8°; C7-C8-C9-F10 178°; C3 on C4 axial; C9 on C8 equatorial; hydrogen bond N6-H···O1 2.24 Å,7.1
3,H14-O1-N2-C3 177°; N2-C3-C4-C5 71°; C7-C8-C9-F10 -66°,19.6
4,H14-O1-N2-C3 178°; N2-C3-C4-C5 79°; C7-C8-C9-F10 -66°,20.0

### O/N=C\[C@H]1CNC[C@@H](C(F)(F)F)C1

conformer,shape,energy above the lowest (kJ/mol)
1,H14-O1-N2-C3 178°; N2-C3-C4-C5 81°; C7-C8-C9-F10 63°; C3 on C4 equatorial; C9 on C8 equatorial,0.0
2,H14-O1-N2-C3 -179°; N2-C3-C4-C5 157°; C7-C8-C9-F10 -58°; C3 on C4 equatorial; C9 on C8 equatorial,0.1
3,H14-O1-N2-C3 178°; N2-C3-C4-C5 82°; C7-C8-C9-F10 61°; C3 on C4 equatorial; C9 on C8 equatorial,1.3
4,H14-O1-N2-C3 -179°; N2-C3-C4-C5 -63°; C7-C8-C9-F10 -58°; C3 on C4 equatorial; C9 on C8 equatorial,7.7
5,H14-O1-N2-C3 179°; N2-C3-C4-C5 110°; C7-C8-C9-F10 -64°,22.3

### O=S(=O)(NC1CCCCCC1)[C@H]1CN1

conformer,shape,energy above the lowest (kJ/mol)
1,O1-S2-N4-C5 -50°; S2-N4-C5-C6 -144°; O1-S2-C12-C13 -43°,0.0
2,O1-S2-N4-C5 -179°; S2-N4-C5-C6 -95°; O1-S2-C12-C13 94°,1.0
3,O1-S2-N4-C5 20°; S2-N4-C5-C6 -87°; O1-S2-C12-C13 -31°,2.6
4,O1-S2-N4-C5 20°; S2-N4-C5-C6 -82°; O1-S2-C12-C13 -31°,3.5
5,O1-S2-N4-C5 -177°; S2-N4-C5-C6 -131°; O1-S2-C12-C13 -35°,3.9